Calculated acidities (gas phase, 298.15 K, machine-learned potential, ±0.5 kcal/mol)

CC(=O)N=CF:

ion formed: atom, deprotonation enthalpy (kcal/mol)
[CH2-]C(=O)N=CF: C, 357.3

CC1NCNCC1C#N:

CC1NCNC[C-]1C#N: C, 368.2
CC1[N-]CNCC1C#N: N, 371.3
CC1NC[N-]CC1C#N: N, 372.4

N#Cc1cc(S)nc(Cc2ccccc2)n1:

N#Cc1cc([S-])nc(Cc2ccccc2)n1: S, 318.7